Bond dissociation enthalpy by substituent, computed (isolated molecules, 298.15 K, machine-learned potential, ±2 kJ/mol)

substituent	molecule	product	bond dissociation enthalpy (kJ/mol)
benzyl	C#CCC(CN)CCc1ccccc1	C#CC[C](CN)CCc1ccccc1 + [H]	404.8
dimethylphosphino	C#CCC(CN)CP(C)C	C#CC[C](CN)CP(C)C + [H]	405.8
cyclopropyl	C#CCC(CN)CC1CC1	C#CC[C](CN)CC1CC1 + [H]	410.6
H	C#CCC(C)CN	C#CC[C](C)CN + [H]	411.1
4-methylphenyl	C#CCC(CN)Cc1ccc(C)cc1	C#CC[C](CN)Cc1ccc(C)cc1 + [H]	411.4
propynyl	C#CCC(CN)CC#CC	C#CC[C](CN)CC#CC + [H]	416.3

substituent	molecule	product	bond dissociation enthalpy (kJ/mol)
phenyl	NC(O)(Cc1ccccc1)OC(F)(F)F	NC([O])(Cc1ccccc1)OC(F)(F)F + [H]	445.0
H	CC(N)(O)OC(F)(F)F	CC(N)([O])OC(F)(F)F + [H]	445.1
silyl	NC(O)(C[SiH3])OC(F)(F)F	NC([O])(C[SiH3])OC(F)(F)F + [H]	445.5
chloromethyl	NC(O)(CCCl)OC(F)(F)F	NC([O])(CCCl)OC(F)(F)F + [H]	448.6
formyl	NC(O)(CC=O)OC(F)(F)F	NC([O])(CC=O)OC(F)(F)F + [H]	463.1
hydroxymethyl	NC(O)(CCO)OC(F)(F)F	NC([O])(CCO)OC(F)(F)F + [H]	465.5

substituent	molecule	product	bond dissociation enthalpy (kJ/mol)
benzyl	CC(C)(CCc1ccccc1)C(F)(F)F	[CH2]C(C)(CCc1ccccc1)C(F)(F)F + [H]	428.7
ethyl	CCCC(C)(C)C(F)(F)F	[CH2]C(C)(CCC)C(F)(F)F + [H]	429.1
methyl	CCC(C)(C)C(F)(F)F	[CH2]C(C)(CC)C(F)(F)F + [H]	429.2
cyclopropyl	CC(C)(CC1CC1)C(F)(F)F	[CH2]C(C)(CC1CC1)C(F)(F)F + [H]	429.5
aminomethyl	CC(C)(CCN)C(F)(F)F	[CH2]C(C)(CCN)C(F)(F)F + [H]	429.6
vinyl	C=CCC(C)(C)C(F)(F)F	[CH2]C(C)(CC=C)C(F)(F)F + [H]	430.0
amino	CC(C)(CN)C(F)(F)F	[CH2]C(C)(CN)C(F)(F)F + [H]	430.0
trifluoromethyl	CC(C)(CC(F)(F)F)C(F)(F)F	[CH2]C(C)(CC(F)(F)F)C(F)(F)F + [H]	430.8
acetyl	CC(=O)CC(C)(C)C(F)(F)F	[CH2]C(C)(CC(C)=O)C(F)(F)F + [H]	430.9
methylsulfonyl	CC(C)(CS(C)(=O)=O)C(F)(F)F	[CH2]C(C)(CS(C)(=O)=O)C(F)(F)F + [H]	431.0
carboxy	CC(C)(CC(=O)O)C(F)(F)F	[CH2]C(C)(CC(=O)O)C(F)(F)F + [H]	431.7
H	CC(C)(C)C(F)(F)F	[CH2]C(C)(C)C(F)(F)F + [H]	431.7
methoxycarbonyl	COC(=O)CC(C)(C)C(F)(F)F	[CH2]C(C)(CC(=O)OC)C(F)(F)F + [H]	432.0
carbamoyl	CC(C)(CC(N)=O)C(F)(F)F	[CH2]C(C)(CC(N)=O)C(F)(F)F + [H]	432.1
acetoxy	CC(=O)OCC(C)(C)C(F)(F)F	[CH2]C(C)(COC(C)=O)C(F)(F)F + [H]	432.6
chloro	CC(C)(CCl)C(F)(F)F	[CH2]C(C)(CCl)C(F)(F)F + [H]	432.7
nitro	CC(C)(C[N+](=O)[O-])C(F)(F)F	[CH2]C(C)(C[N+](=O)[O-])C(F)(F)F + [H]	432.9
acetamido	CC(=O)NCC(C)(C)C(F)(F)F	[CH2]C(C)(CNC(C)=O)C(F)(F)F + [H]	433.2
cyano	CC(C)(CC#N)C(F)(F)F	[CH2]C(C)(CC#N)C(F)(F)F + [H]	433.5
fluoro	CC(C)(CF)C(F)(F)F	[CH2]C(C)(CF)C(F)(F)F + [H]	433.9